Computed bond lengths and angles (gas phase, atoms numbered as in the SMILES, hydrogens last)

CCCC(=O)SC

| bond | length (Å) |
| --- | --- |
| C1-C2 | 1.522 |
| C2-C3 | 1.526 |
| C3-C4 | 1.512 |
| C4=O5 | 1.208 |
| C4-S6 | 1.768 |
| S6-C7 | 1.797 |

| angle | value (degrees) |
| --- | --- |
| C1-C2-C3 | 112.3 |
| C2-C3-C4 | 111.4 |
| C3-C4-O5 | 123.5 |
| C3-C4-S6 | 113.9 |
| O5-C4-S6 | 122.6 |
| C4-S6-C7 | 98.9 |

CCCC(=O)SCBr

| bond | length (Å) |
| --- | --- |
| C1-C2 | 1.522 |
| C2-C3 | 1.524 |
| C3-C4 | 1.510 |
| C4=O5 | 1.203 |
| C4-S6 | 1.788 |
| S6-C7 | 1.780 |
| C7-Br8 | 1.944 |

| angle | value (degrees) |
| --- | --- |
| C1-C2-C3 | 112.2 |
| C2-C3-C4 | 112.1 |
| C3-C4-O5 | 124.4 |
| C3-C4-S6 | 112.9 |
| O5-C4-S6 | 122.7 |
| C4-S6-C7 | 98.8 |
| S6-C7-Br8 | 113.6 |